# Geometry, computed (gas phase, Å, at the energy minimum)

## C#C[C@@H]1COC[C@H](CS[C@]2(S(C)(=O)=O)C[C@H]2S(N)(=O)=O)C1, C12H19NO5S3

Rotational constants (GHz): 0.673, 0.104, 0.100

40
C#C[C@@H]1COC[C@H](CS[C@]2(S(C)(=O)=O)C[C@H]2S(N)(=O)=O)C1
C -0.94 -6.46 -1.36
C -0.23 -5.50 -1.16
C 0.60 -4.33 -0.89
C 1.06 -4.34 0.57
O 1.87 -3.21 0.84
C 1.15 -2.00 0.68
C 0.70 -1.83 -0.77
C -0.11 -0.55 -0.95
S 0.97 0.91 -0.80
C -0.16 2.13 -0.16
S -0.45 1.99 1.60
C 1.10 2.33 2.34
O -0.81 0.62 1.86
O -1.39 3.02 1.98
C -1.35 2.57 -0.98
C -0.16 3.45 -0.88
S -0.15 5.10 -0.19
N -1.58 5.41 0.50
O -0.06 5.95 -1.33
O 0.84 5.11 0.83
C -0.15 -3.03 -1.18
H -1.55 -7.31 -1.54
H 1.49 -4.38 -1.52
H 1.66 -5.22 0.78
H 0.18 -4.34 1.23
H 0.27 -1.99 1.34
H 1.82 -1.20 0.98
H 1.59 -1.79 -1.40
H -0.57 -0.53 -1.94
H -0.88 -0.47 -0.18
H 1.82 1.61 1.96
H 1.37 3.35 2.12
H 0.94 2.18 3.41
H -2.22 2.86 -0.41
H -1.54 2.04 -1.91
H 0.51 3.47 -1.74
H -2.32 5.59 -0.16
H -1.80 4.79 1.27
H -1.08 -3.02 -0.61
H -0.41 -2.97 -2.24

## CS[C@@H](C)N1C[C@@H]([C@@](N)(O)[C@H]2CC[C@@]3(Br)CCC[C@H]23)[C@H]1C(F)(F)F, C16H26BrF3N2OS

Rotational constants (GHz): 0.317, 0.102, 0.088

50
CS[C@@H](C)N1C[C@@H]([C@@](N)(O)[C@H]2CC[C@@]3(Br)CCC[C@H]23)[C@H]1C(F)(F)F
C -1.69 3.72 2.01
S -1.67 2.35 3.18
C 0.09 1.92 3.09
C 0.36 0.87 4.17
N 0.40 1.52 1.73
C -0.14 0.28 1.17
C 1.16 0.10 0.35
C 1.05 0.46 -1.14
N 0.22 1.60 -1.45
O 2.39 0.75 -1.54
C 0.55 -0.74 -1.97
C 1.55 -1.93 -2.04
C 0.73 -3.23 -1.82
C -0.69 -2.80 -2.12
Br -0.86 -2.67 -4.10
C -1.96 -3.44 -1.60
C -2.99 -2.28 -1.65
C -2.18 -0.95 -1.74
C -0.74 -1.41 -1.50
C 1.76 1.13 1.35
C 2.67 2.29 1.00
F 3.89 1.88 0.64
F 2.83 3.05 2.11
F 2.20 3.10 0.06
H -1.40 3.38 1.02
H -1.02 4.51 2.33
H -2.71 4.10 1.98
H 0.66 2.82 3.30
H -0.30 0.01 4.07
H 0.19 1.31 5.15
H 1.39 0.53 4.12
H -1.07 0.42 0.62
H -0.28 -0.52 1.91
H 1.62 -0.87 0.45
H 0.24 2.29 -0.71
H -0.73 1.32 -1.62
H 2.30 1.36 -2.27
H 0.40 -0.34 -2.97
H 2.35 -1.83 -1.31
H 2.03 -1.94 -3.02
H 1.08 -4.06 -2.42
H 0.77 -3.53 -0.77
H -1.77 -3.74 -0.57
H -2.27 -4.31 -2.16
H -3.63 -2.38 -2.52
H -3.63 -2.30 -0.77
H -2.28 -0.50 -2.73
H -2.52 -0.22 -1.00
H -0.64 -1.63 -0.43
H 2.30 0.58 2.14